# Reaction thermochemistry (calculated, isolated molecules, 298.15 K, ±0.03 eV)

| reaction | type | ΔH (eV) |
| --- | --- | --- |
| CP(C)CC(=S)OCc1ccccc1 + methane (C) → COC(=S)CP(C)C + toluene (Cc1ccccc1) | exchange of groups with methane | 0.196 |